Calculated heats of reaction (isolated molecules, 298.15 K, machine-learned potential, ±4 kJ/mol)

reaction,reaction enthalpy (kJ/mol),Gibbs energy of reaction (kJ/mol)
CC(C)(C)c1ccc2ccccc2c1 + O[N+](=O)[O-] → CC(C)(C)c1ccc2ccccc2c1[N+](=O)[O-] + O,-94,-87
CC(C)(C)c1ccc2ccccc2c1 + C → CC + CC(C)c1ccc2ccccc2c1,16,10
CC(C)(C)c1ccc2ccccc2c1 + ClCl → CC(C)(C)c1ccc2cccc(Cl)c2c1 + Cl,-124,-121
CC(C)(C)c1ccc2ccccc2c1 + O[N+](=O)[O-] → CC(C)(C)c1cc2ccccc2cc1[N+](=O)[O-] + O,-98,-92